Reaction thermochemistry, computed (isolated molecules, 298.15 K, machine-learned potential, ±3 kJ/mol):

reaction: type; reaction enthalpy (kJ/mol)
COC(=O)N1CCOCC1 + chlorine, ClCl ⇌ COC(=O)N1CCOCC1Cl + hydrogen chloride, Cl: chlorination of a saturated carbon; -133.0
COC1CN(Br)CCO1 + chlorine, ClCl ⇌ COC1CN(Br)C(Cl)CO1 + hydrogen chloride, Cl: chlorination of a saturated carbon; -113.8